Conformers (calculated, isolated molecules, atoms numbered as in the SMILES, hydrogens last, from a machine-learned potential, ±0.1 kcal/mol)

O=CC[C@@H](O)[C@H](O)C1CCC1

conformer: shape | ΔE (kcal/mol)
1: O1-C2-C3-C4 -8°; C2-C3-C4-O5 64°; C3-C4-O5-H16 -65°; C3-C4-C6-O7 65°; C4-C6-O7-H18 -177°; hydrogen bond O5-H···O1 2.15 Å | 0.00
2: O1-C2-C3-C4 -114°; C2-C3-C4-O5 -67°; C3-C4-O5-H16 170°; C3-C4-C6-O7 -179°; C4-C6-O7-H18 166°; hydrogen bond O5-H···O7 2.19 Å | 0.41
3: O1-C2-C3-C4 -7°; C2-C3-C4-O5 57°; C3-C4-O5-H16 -58°; C3-C4-C6-O7 -67°; C4-C6-O7-H18 -50°; hydrogen bond O5-H···O1 2.03 Å; hydrogen bond O7-H···O5 2.20 Å | 0.54
4: O1-C2-C3-C4 124°; C2-C3-C4-O5 61°; C3-C4-O5-H16 78°; C3-C4-C6-O7 -66°; C4-C6-O7-H18 -166°; hydrogen bond O5-H···O7 2.23 Å | 0.77
5: O1-C2-C3-C4 101°; C2-C3-C4-O5 162°; C3-C4-O5-H16 80°; C3-C4-C6-O7 -70°; C4-C6-O7-H18 -173°; hydrogen bond O5-H···O7 2.14 Å | 1.26

CC(=O)Oc1coc(CN)n1

1: C1-C2-O4-C5 -180°; C2-O4-C5-C6 -1°; O7-C8-C9-N10 180°; C8-C9-N10-H18 -57° | 0.00
2: C1-C2-O4-C5 179°; C2-O4-C5-C6 -2°; O7-C8-C9-N10 63°; C8-C9-N10-H18 57° | 0.45
3: C1-C2-O4-C5 180°; C2-O4-C5-C6 -1°; O7-C8-C9-N10 153°; C8-C9-N10-H18 161° | 1.38
4: C1-C2-O4-C5 179°; C2-O4-C5-C6 0°; O7-C8-C9-N10 -55°; C8-C9-N10-H18 -179° | 1.74

CC(=O)Nc1nc([N+](=O)[O-])cs1

1: C1-C2-N4-C5 179°; C2-N4-C5-N6 -180°; N6-C7-N8-O9 0° | 0.00
2: C1-C2-N4-C5 0°; C2-N4-C5-N6 1°; N6-C7-N8-O9 179° | 5.32
3: C1-C2-N4-C5 1°; C2-N4-C5-N6 179°; N6-C7-N8-O9 2° | 6.39

CS(=O)(=O)c1cc(CCO)cnn1

1: C1-S2-C5-C6 145°; C6-C7-C8-C9 98°; C7-C8-C9-O10 65°; C8-C9-O10-H22 -172° | 0.00
2: C1-S2-C5-C6 145°; C6-C7-C8-C9 79°; C7-C8-C9-O10 -65°; C8-C9-O10-H22 170° | 0.25
3: C1-S2-C5-C6 146°; C6-C7-C8-C9 87°; C7-C8-C9-O10 63°; C8-C9-O10-H22 -80° | 0.37
4: C1-S2-C5-C6 -144°; C6-C7-C8-C9 -90°; C7-C8-C9-O10 -179°; C8-C9-O10-H22 -179° | 0.83
5: C1-S2-C5-C6 -146°; C6-C7-C8-C9 87°; C7-C8-C9-O10 179°; C8-C9-O10-H22 179° | 0.94